# Geometry (computed, isolated molecules, Å, at the energy minimum)

23
C11H10ClF
C -2.3846 -0.5436 -0.3573
C 2.4646 1.0502 -1.9073
H 3.7112 -0.5734 -1.2777
H -3.6644 -0.9774 1.4116
C 1.2627 1.7240 -1.7391
H -2.1253 0.9538 1.2429
H -3.1472 0.0490 -0.8386
H -2.2652 -2.1222 1.1983
C 0.3751 1.2939 -0.7621
C 2.7813 -0.0477 -1.1195
C -1.7433 0.0048 0.8883
H 2.1162 -1.3472 0.4365
H 1.0292 2.5723 -2.3652
C 0.1765 -0.7234 2.2477
H -0.5623 1.8166 -0.6329
H -1.7465 -1.1001 -1.0280
C 0.6734 0.2027 0.0589
C -2.6927 -1.1564 0.9782
C -0.2847 -0.2119 1.1055
C 1.8819 -0.4690 -0.1489
F -0.6478 -1.1101 3.2320
H 1.2165 -0.8594 2.5036
Cl 3.5754 1.5746 -3.1271
SMILES: F/C=C(/c1ccc(Cl)cc1)C1CC1

24
C5H10N4O4Si
H -0.8892 -1.9896 2.9232
N 0.7264 -1.7962 -1.6840
H -0.8710 -2.3970 0.4023
O 0.0162 -2.7173 -1.2840
H 2.2472 -0.5562 -1.0390
H 1.3594 2.1539 -2.0763
N -0.4911 -1.5830 2.0854
C 1.2625 -0.8500 -0.6850
C -0.3994 -0.1995 2.2439
H -1.1792 0.3615 -2.5683
H 2.0246 2.2893 -0.4429
C -0.1742 0.7703 1.3141
H -2.0570 1.3366 -1.3853
O -0.1162 1.9368 1.9992
N -0.2975 1.6373 3.3633
H 0.5160 3.1037 -0.8483
O 0.9807 -1.5878 -2.8564
Si 0.1394 0.6978 -0.5224
H 1.3351 -1.3846 0.2591
C 1.1027 2.2006 -1.0175
C -1.4098 0.4675 -1.5075
H -1.9583 -0.4127 -1.1758
N -0.4684 0.3936 3.4783
O -1.3991 -1.8750 1.0238
SMILES: C[Si](C)(C[N+](=O)[O-])c1onnc1NO

51
C18H30N2O
C 3.7323 0.2514 1.0277
H -0.7318 1.0642 -1.6659
H -3.0565 -0.0131 4.3019
H 0.6014 1.7614 -0.7572
H 2.9527 -1.6082 -2.2714
H -2.8057 0.9726 -0.2875
C -0.8195 0.6706 0.4485
C -0.0361 0.8754 -0.8522
H -0.7168 -1.3918 -3.1046
H -3.5870 1.8271 1.9261
H 3.0823 -2.9987 1.7067
H -0.5475 -1.6976 -0.7069
H -0.3012 -0.0948 1.0335
C -2.9800 1.0684 2.4353
H 0.1961 -0.8038 -4.5083
C 1.8271 -0.5231 -0.2505
H -3.9306 -0.5337 1.3459
H -1.6434 2.5609 3.2325
H -0.7064 0.3217 -3.5068
C -1.5824 1.6496 2.6336
H 4.6678 -1.1921 2.3140
O -1.3950 -1.9835 -0.3141
H 1.4773 -2.5587 -2.4919
C 2.0144 -1.6685 -2.8198
N 0.7505 -0.3261 -1.1907
H -3.7015 1.6258 4.4034
C 1.1592 -0.4192 -2.6294
C -0.0982 -0.5801 -3.4829
C -2.9185 -0.1599 1.5289
C -0.8780 1.9291 1.3098
H -3.1548 -1.3458 -0.7980
H -2.3612 -0.9613 2.0229
C 1.9502 0.8020 -3.1032
H -1.4039 2.7231 0.7680
H -4.6443 0.3511 3.6269
C 3.8771 -1.0063 1.6014
C -2.2428 0.1660 0.2021
H 2.6157 1.4794 -0.3198
H 1.3801 1.7218 -2.9727
H 2.2465 -1.7792 -3.8785
C 2.7140 0.4936 0.1110
N -2.2367 -0.9148 -0.7846
C 2.9899 -2.0199 1.2572
H 2.1761 0.7000 -4.1650
H 1.2746 -2.5635 0.0881
C 1.9714 -1.7770 0.3431
C -3.6364 0.7419 3.7682
H 4.4130 1.0488 1.2918
H 0.1368 2.2887 1.4946
H 2.8949 0.8939 -2.5685
H -0.9850 0.9325 3.2070
SMILES: C[C@H]1CC[C@H](CN(c2ccccc2)C(C)(C)C)[C@@H](NO)C1

51
C18H30N2O
H -2.4157 1.6904 -3.8461
H 2.6615 0.7622 -2.1563
C 0.3625 -0.2335 2.9024
H -2.3459 -1.6422 1.5243
H -1.4291 -3.6684 -0.8512
H -2.4426 3.4407 -1.2655
C -1.1365 -2.6206 -0.7931
H -1.4421 0.2978 0.8753
C 2.3262 -0.9643 1.7248
N 2.0460 0.5189 -1.3880
C -0.8623 2.5804 -0.0709
C 0.9518 1.4920 -1.3694
C 0.9500 -0.7498 1.7465
H 0.6713 0.4420 4.9128
H -2.3867 1.6906 -1.3215
H -0.2932 3.5140 -0.0446
H 0.7144 1.5950 -3.5028
H 1.4714 2.4571 -1.3160
H 1.2970 -3.4361 0.0802
C 0.5209 -3.4474 0.8461
H -2.5360 3.4506 -3.8190
H 0.0309 -4.4204 0.8267
O 1.5545 -0.7694 -1.8029
H -0.3851 3.5892 -2.5877
C -0.5147 -2.3582 0.5804
H -1.4633 2.5525 0.8406
C -0.6510 0.0965 0.1411
H 0.9931 -3.3252 1.8188
C 2.5082 -0.1968 4.0030
C 1.1386 0.0416 4.0237
H -0.4262 -2.4180 -1.5946
H 0.8149 1.5313 0.7569
C -1.8358 2.6148 -3.8206
H -1.1471 -0.1896 -0.7820
H -0.4449 0.5476 -2.7183
H 2.7831 -1.3178 0.8111
C -0.9404 2.6432 -2.5913
H -1.2488 2.6653 -4.7380
H -2.1330 -3.3889 1.5571
H -0.7000 -0.0360 2.9287
C 0.0755 1.5026 -2.6200
C 3.0995 -0.6988 2.8487
C -1.7603 2.5888 -1.3048
C -1.6093 -2.4369 1.6469
H -1.1914 -2.3770 2.6504
N 0.1933 -1.0353 0.5539
H -2.0324 -2.0251 -0.9618
C 0.1225 1.4049 -0.0776
H 1.2104 -1.1024 -0.9469
H 4.1662 -0.8701 2.8162
H 3.1102 0.0181 4.8744
SMILES: C[C@H]1CC[C@@H](CN(c2ccccc2)C(C)(C)C)[C@@H](NO)C1

22
C9H9F3O
H -1.6644 -1.8108 2.9073
F 2.6767 2.7306 -1.1846
H -1.3971 0.0771 1.4031
H 1.7734 0.4795 -1.9657
F 0.6606 3.1969 -0.5877
H -0.4025 -2.5262 0.1512
C -1.1374 0.0382 -0.7026
F 1.1122 2.8329 -2.6621
C 1.1183 0.9573 -1.2294
C -1.4691 -2.4697 2.0699
C -0.9837 -1.8961 0.8174
C 1.5191 0.5181 0.1481
C -0.7430 -0.4101 0.6714
C 0.6844 -0.0861 0.9914
H -2.1560 -0.1744 -1.0016
C -0.3118 0.6407 -1.5559
H -0.6622 0.9247 -2.5391
H 1.0444 -0.3837 1.9689
H -1.2441 -3.4994 2.3138
H 2.5409 0.7129 0.4452
C 1.3880 2.4410 -1.4111
O -2.3468 -2.2934 0.9523
SMILES: FC(F)(F)[C@@H]1C=C[C@@H]([C@H]2CO2)C=C1

42
C18H20N2OSi
C 0.9768 2.1133 -1.5683
C -3.6474 -2.3534 1.5000
H 1.7531 2.8878 0.2750
H 0.6744 1.1391 1.6536
N -1.2879 -2.7715 1.6456
C 1.2973 1.6858 -2.8550
Si 0.8819 -1.2912 1.0662
H -5.4802 -0.4847 0.7105
H 4.1006 2.8874 -0.4927
H 1.2348 -2.7290 3.0574
C 1.9954 2.5502 -0.7240
H 4.6568 2.1097 -2.7743
H -4.6601 -2.6739 1.7012
H 1.0714 0.1396 3.0557
H -0.6697 2.8700 -0.3971
C 1.6424 -2.6818 2.0485
C -1.8865 0.4991 -0.0676
H 1.1960 -0.6435 -1.3350
H 2.7214 -2.5240 2.1188
C 1.2640 0.2910 1.9919
C -4.4505 -0.2248 0.5118
H -2.7226 -4.1093 2.2870
C -2.0655 -0.7449 0.6282
C -3.4056 -1.1107 0.8815
H -4.8867 1.6691 -0.3651
C -2.5777 -3.1387 1.8308
H 1.4653 -3.6467 1.5758
C 2.6174 1.6828 -3.2904
H 1.4511 -2.3728 -1.0624
C -4.1253 0.9544 -0.0849
H -1.1435 2.1286 -1.9251
O -0.6280 0.8037 -0.4214
C 3.6296 2.1108 -2.4383
C -0.4421 2.0655 -1.0962
C 3.3170 2.5470 -1.1547
C -1.0066 -1.6027 1.0685
N -2.8483 1.3182 -0.3891
H 2.8555 1.3470 -4.2897
H 2.3205 0.5439 1.8802
C 1.6120 -1.3751 -0.6492
H 0.5084 1.3474 -3.5145
H 2.6909 -1.2129 -0.5931
SMILES: C[Si](C)(C)c1nccc2ccnc(OCc3ccccc3)c12